**Calculated enthalpies of isomers of C6H10O2Si (isolated molecules, 298.15 K, ±0.018 eV)**

isomer: enthalpy above the lowest of these (eV)
CC(=O)O/C=C/C=C/[SiH3]: 0.000
O=C(O)[C@H]1C[C@H]1/C=C/[SiH3]: 0.006
O=C(O)CC=C=CC[SiH3]: 0.347
CC#C[C@H](C[SiH3])C(=O)O: 0.378
C#CC[SiH2]CC(=O)OC: 0.380
CC#CCOC(=O)C[SiH3]: 0.692
CC#C[SiH2]OC[C@H]1CO1: 0.788
C#CC[C@H]([SiH3])OC(C)=O: 0.876